## Conformers, computed (gas phase, atoms numbered as in the SMILES, hydrogens last, ±0.1 kcal/mol)

### N#CCCO[SiH2]C(F)F

conformer	shape	relative energy (kcal/mol)
1	C2-C3-C4-O5 60°; C3-C4-O5-Si6 -126°; C4-O5-Si6-C7 55°; O5-Si6-C7-F8 -180°	0.00
2	C2-C3-C4-O5 -177°; C3-C4-O5-Si6 -107°; C4-O5-Si6-C7 63°; O5-Si6-C7-F8 -60°	0.87
3	C2-C3-C4-O5 -180°; C3-C4-O5-Si6 171°; C4-O5-Si6-C7 74°; O5-Si6-C7-F8 -175°	1.12
4	C2-C3-C4-O5 -62°; C3-C4-O5-Si6 -106°; C4-O5-Si6-C7 59°; O5-Si6-C7-F8 -62°	1.40
5	C2-C3-C4-O5 179°; C3-C4-O5-Si6 168°; C4-O5-Si6-C7 60°; O5-Si6-C7-F8 -63°	1.43

### CCO[C@]1(CC)NCCN1C[C@H]1CC[C@H](NC(C)=O)[C@H](C(C)C)C1

conformer	shape	relative energy (kcal/mol)
1	C1-C2-O3-C4 -169°; C2-O3-C4-C5 176°; O3-C4-C5-C6 -59°; C9-N10-C11-C12 99°; N10-C11-C12-C13 -58°; C11 on C12 equatorial; N16 on C15 equatorial; C21 on C20 axial	0.00
2	C1-C2-O3-C4 -174°; C2-O3-C4-C5 105°; O3-C4-C5-C6 -60°; C9-N10-C11-C12 69°; N10-C11-C12-C13 55°; C11 on C12 equatorial; N16 on C15 equatorial; C21 on C20 axial	3.13
3	C1-C2-O3-C4 112°; C2-O3-C4-C5 73°; O3-C4-C5-C6 170°; C9-N10-C11-C12 66°; N10-C11-C12-C13 141°; C11 on C12 equatorial; N16 on C15 equatorial; C21 on C20 axial	4.06
4	C1-C2-O3-C4 71°; C2-O3-C4-C5 50°; O3-C4-C5-C6 165°; C9-N10-C11-C12 -48°; N10-C11-C12-C13 100°; C11 on C12 axial; N16 on C15 axial; C21 on C20 equatorial	4.31
5	C1-C2-O3-C4 178°; C2-O3-C4-C5 66°; O3-C4-C5-C6 54°; C9-N10-C11-C12 -78°; N10-C11-C12-C13 173°; C11 on C12 equatorial; N16 on C15 equatorial; C21 on C20 axial	5.47

### CCO[C@]1(CC)NCCN1C[C@H]1CC[C@H](NC(C)=O)[C@@H](C(C)C)C1

conformer	shape	relative energy (kcal/mol)
1	C1-C2-O3-C4 -171°; C2-O3-C4-C5 -178°; O3-C4-C5-C6 -58°; C9-N10-C11-C12 83°; N10-C11-C12-C13 62°; C11 on C12 equatorial; N16 on C15 equatorial; C21 on C20 equatorial	0.00
2	C1-C2-O3-C4 168°; C2-O3-C4-C5 52°; O3-C4-C5-C6 59°; C9-N10-C11-C12 82°; N10-C11-C12-C13 -64°; C11 on C12 equatorial; N16 on C15 equatorial; C21 on C20 equatorial	0.28
3	C1-C2-O3-C4 123°; C2-O3-C4-C5 65°; O3-C4-C5-C6 45°; C9-N10-C11-C12 -149°; N10-C11-C12-C13 56°; C11 on C12 equatorial; N16 on C15 equatorial; C21 on C20 equatorial	1.88
4	C1-C2-O3-C4 -173°; C2-O3-C4-C5 169°; O3-C4-C5-C6 51°; C9-N10-C11-C12 88°; N10-C11-C12-C13 -64°	2.26
5	C1-C2-O3-C4 167°; C2-O3-C4-C5 143°; O3-C4-C5-C6 51°; C9-N10-C11-C12 150°; N10-C11-C12-C13 173°; C11 on C12 equatorial; N16 on C15 equatorial; C21 on C20 equatorial	2.93

### CCO[C@]1(CC)NCCN1C[C@H]1CC[C@@H](NC(C)=O)[C@@H](C(C)C)C1

conformer	shape	relative energy (kcal/mol)
1	C1-C2-O3-C4 101°; C2-O3-C4-C5 96°; O3-C4-C5-C6 -60°; C9-N10-C11-C12 103°; N10-C11-C12-C13 -57°; C11 on C12 equatorial; N16 on C15 axial; C21 on C20 equatorial	0.00
2	C1-C2-O3-C4 99°; C2-O3-C4-C5 97°; O3-C4-C5-C6 -60°; C9-N10-C11-C12 77°; N10-C11-C12-C13 60°; C11 on C12 equatorial; N16 on C15 axial; C21 on C20 equatorial	2.04
3	C1-C2-O3-C4 -111°; C2-O3-C4-C5 171°; O3-C4-C5-C6 -58°; C9-N10-C11-C12 70°; N10-C11-C12-C13 59°; C11 on C12 equatorial; N16 on C15 axial; C21 on C20 equatorial	2.26
4	C1-C2-O3-C4 108°; C2-O3-C4-C5 71°; O3-C4-C5-C6 38°; C9-N10-C11-C12 103°; N10-C11-C12-C13 -58°; C11 on C12 equatorial; N16 on C15 axial; C21 on C20 equatorial	2.27
5	C1-C2-O3-C4 178°; C2-O3-C4-C5 60°; O3-C4-C5-C6 43°; C9-N10-C11-C12 -171°; N10-C11-C12-C13 59°; C11 on C12 equatorial; N16 on C15 axial; C21 on C20 equatorial	4.69

### CC(=O)OCC(=O)S

conformer	shape	relative energy (kcal/mol)
1	C1-C2-O4-C5 176°; C2-O4-C5-C6 -84°; O4-C5-C6-O7 171°; C5-C6-S8-H14 180°	0.00
2	C1-C2-O4-C5 -176°; C2-O4-C5-C6 73°; O4-C5-C6-O7 9°; C5-C6-S8-H14 -176°	0.47
3	C1-C2-O4-C5 -174°; C2-O4-C5-C6 75°; O4-C5-C6-O7 1°; C5-C6-S8-H14 2°	1.02
4	C1-C2-O4-C5 -180°; C2-O4-C5-C6 75°; O4-C5-C6-O7 -158°; C5-C6-S8-H14 0°	1.42

### OCCc1ccccn1

conformer	shape	relative energy (kcal/mol)
1	H10-O1-C2-C3 53°; O1-C2-C3-C4 -70°; C2-C3-C4-C5 -141°; hydrogen bond O1-H···N9 2.02 Å	0.00
2	H10-O1-C2-C3 -66°; O1-C2-C3-C4 64°; C2-C3-C4-C5 -105°	2.08
3	H10-O1-C2-C3 -173°; O1-C2-C3-C4 67°; C2-C3-C4-C5 -98°	2.75
4	H10-O1-C2-C3 -67°; O1-C2-C3-C4 -180°; C2-C3-C4-C5 97°	3.01